**Reaction thermochemistry, calculated (isolated molecules, 298.15 K, from a machine-learned potential, ±3 kJ/mol)**

reaction	type	heat of reaction (kJ/mol)	Gibbs energy of reaction (kJ/mol)	log10 K
CC(=O)c1c[nH]c(=O)nc1N + hydroxylamine, NO ⇌ CC(=NO)c1c[nH]c(=O)nc1N + water, O	oxime formation	-32	-27	4.7
CC(=O)c1c[nH]c(=O)nc1N + methanol, CO ⇌ COC(C)(O)c1c[nH]c(=O)nc1N	addition of methanol to the carbonyl group	-20	36	-6.4
CC(=O)c1c[nH]c(=O)nc1N + nitric acid, O[N+](=O)[O-] ⇌ CC(=O)c1c(N)nc(=O)[nH]c1[N+](=O)[O-] + water, O	nitration of the aromatic ring with nitric acid	-67	-62	10.8
CC(=O)c1c[nH]c(=O)nc1N + water, O ⇌ CC(O)(O)c1c[nH]c(=O)nc1N	hydration of the carbonyl group	0	51	-8.9
CC(=O)c1c[nH]c(=O)nc1N + methane, C ⇌ acetaldehyde, CC=O + Cc1c[nH]c(=O)nc1N	exchange of groups with methane	62	51	-8.9
CC(=O)c1c[nH]c(=O)nc1N + chlorine, ClCl ⇌ Nc1nc(=O)[nH]cc1C(=O)CCl + hydrogen chloride, Cl	chlorination of a saturated carbon	-101	-98	17.1
CC(=O)c1c[nH]c(=O)nc1N + hydrogen cyanide, C#N ⇌ CC(O)(C#N)c1c[nH]c(=O)nc1N	addition of hydrogen cyanide to the carbonyl group	-13	35	-6.2
CC(=O)c1c[nH]c(=O)nc1N + methylamine, CN ⇌ CN=C(C)c1c[nH]c(=O)nc1N + water, O	imine formation with methylamine	2	7	-1.2
CC(C)c1c[nH]c(=O)nc1N + methane, C ⇌ ethane, CC + CCc1c[nH]c(=O)nc1N	exchange of groups with methane	14	9	-1.6
CC(C)c1c[nH]c(=O)nc1N + chlorine, ClCl ⇌ CC(CCl)c1c[nH]c(=O)nc1N + hydrogen chloride, Cl	chlorination of a saturated carbon	-120	-118	20.6
CC(C)c1c[nH]c(=O)nc1N + chlorine, ClCl ⇌ CC(C)c1c(N)nc(=O)[nH]c1Cl + hydrogen chloride, Cl	chlorination of the aromatic ring	-109	-109	19.1
CC(C)c1c[nH]c(=O)nc1N + nitric acid, O[N+](=O)[O-] ⇌ CC(C)c1c(N)nc(=O)[nH]c1[N+](=O)[O-] + water, O	nitration of the aromatic ring with nitric acid	-85	-81	14.1
CC(C)c1c[nH]c(=O)nc1N + chlorine, ClCl ⇌ CC(C)(Cl)c1c[nH]c(=O)nc1N + hydrogen chloride, Cl	chlorination of a saturated carbon	-132	-126	22.1
CC(C)c1c[nH]c(=O)nc1N + methane, C ⇌ propane, CCC + Cc1c[nH]c(=O)nc1N	exchange of groups with methane	12	3	-0.5
CCc1c[nH]c(=O)nc1N + methane, C ⇌ ethane, CC + Cc1c[nH]c(=O)nc1N	exchange of groups with methane	9	5	-0.8
CCc1c[nH]c(=O)nc1N + chlorine, ClCl ⇌ Nc1nc(=O)[nH]cc1CCCl + hydrogen chloride, Cl	chlorination of a saturated carbon	-118	-116	20.4
CCc1c[nH]c(=O)nc1N + chlorine, ClCl ⇌ CC(Cl)c1c[nH]c(=O)nc1N + hydrogen chloride, Cl	chlorination of a saturated carbon	-129	-124	21.8
CCc1c[nH]c(=O)nc1N + chlorine, ClCl ⇌ CCc1c(N)nc(=O)[nH]c1Cl + hydrogen chloride, Cl	chlorination of the aromatic ring	-119	-117	20.6
CCc1c[nH]c(=O)nc1N + nitric acid, O[N+](=O)[O-] ⇌ CCc1c(N)nc(=O)[nH]c1[N+](=O)[O-] + water, O	nitration of the aromatic ring with nitric acid	-100	-93	16.4
COCc1c[nH]c(=O)nc1N + nitric acid, O[N+](=O)[O-] ⇌ COCc1c(N)nc(=O)[nH]c1[N+](=O)[O-] + water, O	nitration of the aromatic ring with nitric acid	-93	-86	15.2
COCc1c[nH]c(=O)nc1N + methane, C ⇌ dimethyl ether, COC + Cc1c[nH]c(=O)nc1N	exchange of groups with methane	29	21	-3.6
COCc1c[nH]c(=O)nc1N + chlorine, ClCl ⇌ COC(Cl)c1c[nH]c(=O)nc1N + hydrogen chloride, Cl	chlorination of a saturated carbon	-133	-130	22.8
COCc1c[nH]c(=O)nc1N + chlorine, ClCl ⇌ COCc1c(N)nc(=O)[nH]c1Cl + hydrogen chloride, Cl	chlorination of the aromatic ring	-117	-115	20.1
COCc1c[nH]c(=O)nc1N + chlorine, ClCl ⇌ Nc1nc(=O)[nH]cc1COCCl + hydrogen chloride, Cl	chlorination of a saturated carbon	-134	-130	22.8
CS(=O)(=O)c1c[nH]c(=O)nc1N + chlorine, ClCl ⇌ CS(=O)(=O)c1c(N)nc(=O)[nH]c1Cl + hydrogen chloride, Cl	chlorination of the aromatic ring	-94	-91	16.0
CS(=O)(=O)c1c[nH]c(=O)nc1N + chlorine, ClCl ⇌ Nc1nc(=O)[nH]cc1S(=O)(=O)CCl + hydrogen chloride, Cl	chlorination of a saturated carbon	-97	-94	16.5
CS(=O)(=O)c1c[nH]c(=O)nc1N + nitric acid, O[N+](=O)[O-] ⇌ CS(=O)(=O)c1c(N)nc(=O)[nH]c1[N+](=O)[O-] + water, O	nitration of the aromatic ring with nitric acid	-64	-58	10.1
CS(=O)c1c[nH]c(=O)nc1N + chlorine, ClCl ⇌ Nc1nc(=O)[nH]cc1S(=O)CCl + hydrogen chloride, Cl	chlorination of a saturated carbon	-106	-104	18.1
CS(=O)c1c[nH]c(=O)nc1N + chlorine, ClCl ⇌ CS(=O)c1c(N)nc(=O)[nH]c1Cl + hydrogen chloride, Cl	chlorination of the aromatic ring	-112	-110	19.3
CS(=O)c1c[nH]c(=O)nc1N + nitric acid, O[N+](=O)[O-] ⇌ CS(=O)c1c(N)nc(=O)[nH]c1[N+](=O)[O-] + water, O	nitration of the aromatic ring with nitric acid	-91	-84	14.7